## Calculated conformers (isolated molecules, atoms numbered as in the SMILES, hydrogens last, ±0.4 kJ/mol)

### O=C(/C=C\CCl)OCCF

conformer: shape | relative energy (kJ/mol)
- 1: O1-C2-C3-C4 11°; C3-C4-C5-Cl6 136°; O1-C2-O7-C8 1°; C2-O7-C8-C9 81°; O7-C8-C9-F10 66° | 0.00
- 2: O1-C2-C3-C4 10°; C3-C4-C5-Cl6 138°; O1-C2-O7-C8 0°; C2-O7-C8-C9 -81°; O7-C8-C9-F10 -67° | 0.16
- 3: O1-C2-C3-C4 11°; C3-C4-C5-Cl6 135°; O1-C2-O7-C8 1°; C2-O7-C8-C9 180°; O7-C8-C9-F10 -69° | 0.50
- 4: O1-C2-C3-C4 11°; C3-C4-C5-Cl6 133°; O1-C2-O7-C8 1°; C2-O7-C8-C9 -84°; O7-C8-C9-F10 -175° | 4.04
- 5: O1-C2-C3-C4 11°; C3-C4-C5-Cl6 137°; O1-C2-O7-C8 1°; C2-O7-C8-C9 -178°; O7-C8-C9-F10 -179° | 4.49

### O=C(/C=C/CCl)OCOc1ccccc1

- 1: O1-C2-C3-C4 2°; C3-C4-C5-Cl6 -119°; O1-C2-O7-C8 5°; C2-O7-C8-O9 84°; O7-C8-O9-C10 74° | 0.00
- 2: O1-C2-C3-C4 -175°; C3-C4-C5-Cl6 120°; O1-C2-O7-C8 7°; C2-O7-C8-O9 83°; O7-C8-O9-C10 73° | 0.73
- 3: O1-C2-C3-C4 0°; C3-C4-C5-Cl6 0°; O1-C2-O7-C8 0°; C2-O7-C8-O9 179°; O7-C8-O9-C10 78° | 2.33
- 4: O1-C2-C3-C4 -1°; C3-C4-C5-Cl6 119°; O1-C2-O7-C8 0°; C2-O7-C8-O9 176°; O7-C8-O9-C10 77° | 3.38
- 5: O1-C2-C3-C4 177°; C3-C4-C5-Cl6 118°; O1-C2-O7-C8 -1°; C2-O7-C8-O9 178°; O7-C8-O9-C10 77° | 3.60

### O=C(/C=C/CCl)OCc1ccncc1

- 1: O1-C2-C3-C4 2°; C3-C4-C5-Cl6 -119°; O1-C2-O7-C8 1°; C2-O7-C8-C9 86°; O7-C8-C9-C10 -94° | 0.00
- 2: O1-C2-C3-C4 0°; C3-C4-C5-Cl6 119°; O1-C2-O7-C8 -1°; C2-O7-C8-C9 -82°; O7-C8-C9-C10 -77° | 0.04
- 3: O1-C2-C3-C4 1°; C3-C4-C5-Cl6 122°; O1-C2-O7-C8 2°; C2-O7-C8-C9 87°; O7-C8-C9-C10 85° | 0.34
- 4: O1-C2-C3-C4 0°; C3-C4-C5-Cl6 -1°; O1-C2-O7-C8 0°; C2-O7-C8-C9 -177°; O7-C8-C9-C10 -165° | 0.40
- 5: O1-C2-C3-C4 1°; C3-C4-C5-Cl6 -1°; O1-C2-O7-C8 0°; C2-O7-C8-C9 180°; O7-C8-C9-C10 89° | 2.10